Bonds broken and formed, calculated (isolated molecules, 298.15 K, bond dissociation enthalpies in kJ/mol, ±2 kJ/mol)

Cc1cc2ccc(S)cc2o1 + N (ammonia) → CN (methylamine) + Sc1ccc2ccoc2c1; broken C-C in Cc1cc2ccc(S)cc2o1 476, N-H in N (ammonia) 449; formed C-N in CN (methylamine) 352, C-H in Sc1ccc2ccoc2c1 501; ΔH 925 - 853 = 72 kJ/mol

CCCNCS + [H][H] (hydrogen) → NCS + CCC (propane); broken N-C in CCCNCS 350, H-H in [H][H] (hydrogen) 435; formed N-H in NCS 421, C-H in CCC (propane) 424; ΔH 785 - 845 = -60 kJ/mol